A molecule relaxed and distorted: calculated positions (Å); atoms in the order of the SMILES, hydrogens last

# C=CO[C@H](/C=C\COC)B(O)O

Relaxed:
atom	x (Å)	y (Å)	z (Å)
C1	2.203	-2.125	0.301
C2	2.906	-0.999	0.420
O3	2.455	0.280	0.351
C4	1.049	0.474	0.145
C5	0.662	0.144	-1.262
C6	-0.513	-0.354	-1.656
C7	-1.609	-0.730	-0.710
O8	-2.240	0.451	-0.219
C9	-3.256	0.152	0.718
B10	0.744	2.015	0.499
O11	-0.500	2.524	0.416
O12	1.761	2.816	0.901
H13	2.726	-3.062	0.398
H14	1.145	-2.147	0.098
H15	3.972	-1.008	0.600
H16	0.497	-0.156	0.855
H17	1.404	0.404	-2.009
H18	-0.704	-0.473	-2.713
H19	-2.356	-1.353	-1.208
H20	-1.213	-1.298	0.142
H21	-4.047	-0.442	0.254
H22	-2.849	-0.399	1.571
H23	-3.665	1.097	1.061
H24	-1.153	1.870	0.124
H25	2.582	2.317	0.921

7.067 eV higher:
atom	x (Å)	y (Å)	z (Å)
C1	2.233	-2.208	0.299
C2	2.943	-0.938	0.428
O3	2.629	0.344	0.341
C4	1.069	0.492	0.145
C5	0.545	0.090	-1.263
C6	-0.429	-0.273	-1.623
C7	-1.749	-0.770	-0.631
O8	-2.168	0.460	-0.144
C9	-3.122	0.141	0.719
B10	0.821	1.988	0.569
O11	-0.504	2.565	0.469
O12	1.788	2.925	0.912
H13	2.765	-2.896	0.456
H14	1.239	-2.151	0.113
H15	3.998	-1.044	0.671
H16	0.562	-0.257	0.921
H17	1.405	0.479	-2.102
H18	-0.709	-0.396	-2.606
H19	-2.333	-1.299	-1.237
H20	-1.209	-1.320	0.092
H21	-4.053	-0.464	0.284
H22	-2.949	-0.322	1.636
H23	-3.652	1.171	1.033
H24	-1.057	1.919	0.058
H25	2.591	2.333	0.937